Isomers, calculated (isolated molecules, 298.15 K, machine-learned potential, ±1.3 kJ/mol):

C16H25N5O:

{"isomer": "Cc1ccc([C@@H](C)[C@@H](Cc2cnnnc2N)OC(C)(C)C)[nH]1", "relative_enthalpy_kj_per_mol": 0.7}
{"isomer": "Cc1ccc([C@@H](C)[C@H](Cc2cnnnc2N)OC(C)(C)C)[nH]1", "relative_enthalpy_kj_per_mol": 0.0}

C8H11N2P:

{"isomer": "C#CCc1cc(P(C)C)[nH]n1", "relative_enthalpy_kj_per_mol": 128.6}
{"isomer": "CP(C)[C@@H]1Cc2cncnc21", "relative_enthalpy_kj_per_mol": 37.6}
{"isomer": "C=Cc1cnc(P(C)C)cn1", "relative_enthalpy_kj_per_mol": 0.0}

C10H17F3N6O2:

{"isomer": "NC[C@@H](N)ON[C@H]1c2c[nH]nc2N[C@H]1OCCC(F)(F)F", "relative_enthalpy_kj_per_mol": 10.1}
{"isomer": "NC[C@@H](N)ON[C@@H]1c2c[nH]nc2N[C@H]1OCCC(F)(F)F", "relative_enthalpy_kj_per_mol": 3.2}
{"isomer": "NC[C@@H](N)ON[C@@H]1c2c[nH]nc2N[C@@H]1OCCC(F)(F)F", "relative_enthalpy_kj_per_mol": 3.1}
{"isomer": "NC[C@@H](N)ON[C@H]1c2c[nH]nc2N[C@@H]1OCCC(F)(F)F", "relative_enthalpy_kj_per_mol": 0.0}